**Tautomers, calculated (isolated molecules, 298.15 K, ±3 kJ/mol)**

tautomer A,tautomer B,ΔH (A to B) (kJ/mol),ΔG (A to B) (kJ/mol),B at equilibrium (%)
CSc1cc(N)cc(OC(C)=O)c1,C=C(O)Oc1cc(N)cc(SC)c1,100,102,<1
CSc1cc(NC(C)=O)cc(C(F)(F)F)c1,CSc1cc(N=C(C)O)cc(C(F)(F)F)c1,44,46,<1
CSc1cc(NC(C)=O)cc(C(F)(F)F)c1,C=C(O)Nc1cc(SC)cc(C(F)(F)F)c1,103,105,<1